Conformers of CC(=O)/C=N\Cc1ccncc1 (computed, gas phase, atoms numbered as in the SMILES, hydrogens last, machine-learned potential, ±0.1 kcal/mol)

| conformer | shape | relative energy (kcal/mol) |
| --- | --- | --- |
| 1 | C1-C2-C4-N5 172°; C4-N5-C6-C7 -172°; N5-C6-C7-C8 170° | 0.00 |
| 2 | C1-C2-C4-N5 154°; C4-N5-C6-C7 105°; N5-C6-C7-C8 76° | 0.44 |
| 3 | C1-C2-C4-N5 -159°; C4-N5-C6-C7 -100°; N5-C6-C7-C8 116° | 0.44 |
| 4 | C1-C2-C4-N5 -123°; C4-N5-C6-C7 67°; N5-C6-C7-C8 54° | 1.13 |